Distorted molecules, calculated positions (Å), relaxed positions (Å), forces (eV/Å, ±0.009) and work on the way back, half of force times distance (eV). Atoms in the order of the SMILES, hydrogens last

## COc1ccc([C@H](Br)CC(F)F)cc1

Positions:
C1 2.807 3.556 0.428
O2 3.094 2.088 0.116
C3 1.914 1.317 0.299
C4 2.041 -0.007 -0.029
C5 0.772 -0.764 0.245
C6 -0.446 -0.267 0.323
C7 -1.553 -1.165 0.433
Br8 -1.610 -2.115 2.114
C9 -1.559 -2.320 -0.770
C10 -3.007 -2.980 -0.779
F11 -3.917 -2.075 -1.122
F12 -2.946 -3.730 -1.897
C13 -0.434 1.217 0.199
C14 0.570 1.906 0.439
H15 2.646 3.695 1.357
H16 3.986 3.913 0.232
H17 2.412 3.834 -0.450
H18 2.903 -0.290 0.052
H19 1.041 -1.855 0.087
H20 -2.610 -0.595 0.383
H21 -1.456 -1.700 -1.597
H22 -0.738 -2.909 -0.771
H23 -3.236 -3.474 0.068
H24 -1.504 1.439 0.454
H25 0.666 3.000 0.320

Relaxed positions:
C1 2.978 3.467 0.329
O2 3.073 2.062 0.192
C3 1.914 1.360 0.239
C4 2.042 -0.028 0.118
C5 0.921 -0.833 0.152
C6 -0.355 -0.279 0.304
C7 -1.583 -1.130 0.326
Br8 -1.709 -2.068 2.067
C9 -1.644 -2.154 -0.792
C10 -2.959 -2.881 -0.869
F11 -3.963 -1.991 -1.109
F12 -2.933 -3.744 -1.919
C13 -0.468 1.098 0.429
C14 0.654 1.926 0.398
H15 2.550 3.740 1.294
H16 3.994 3.842 0.263
H17 2.377 3.901 -0.472
H18 3.031 -0.446 0.003
H19 1.041 -1.905 0.077
H20 -2.470 -0.504 0.314
H21 -1.502 -1.636 -1.743
H22 -0.852 -2.893 -0.685
H23 -3.219 -3.439 0.028
H24 -1.446 1.544 0.557
H25 0.528 2.993 0.498

Forces:
C1 9.134 -3.665 -5.771
O2 -2.793 0.715 1.867
C3 0.299 0.794 -1.809
C4 -11.739 3.767 2.259
C5 6.246 -2.803 -2.336
C6 1.686 3.044 -0.730
C7 -3.966 -1.115 -1.922
Br8 0.023 -0.135 0.641
C9 -4.424 3.552 3.469
C10 4.340 2.487 -4.196
F11 -0.956 1.224 0.880
F12 -0.222 -1.921 -0.243
C13 -9.827 -6.904 1.933
C14 8.944 5.416 -0.650
H15 -2.266 1.259 6.009
H16 -2.947 -0.444 0.830
H17 -2.671 1.948 -2.040
H18 9.168 -4.298 0.015
H19 -1.074 1.021 0.798
H20 2.416 -1.261 -0.003
H21 -0.319 0.884 -1.967
H22 2.159 -2.367 0.670
H23 -1.125 -1.903 2.614
H24 0.951 1.302 -1.016
H25 -1.036 -0.597 0.696

Work:
C1 1.230
O2 0.091
C3 0.071
C4 0.121
C5 0.671
C6 0.065
C7 0.143
Br8 -0.019
C9 0.445
C10 0.416
F11 0.079
F12 0.015
C13 0.800
C14 0.443
H15 -0.052
H16 0.017
H17 0.134
H18 0.922
H19 -0.030
H20 0.112
H21 0.179
H22 -0.113
H23 -0.095
H24 0.044
H25 0.136

Sum of the work: 5.823 eV. Energy above the relaxed shape: 6.006 eV

## O=C1OC[C@H](C(F)F)[C@@H]1Oc1ccccc1

Positions:
O1 2.459 -1.728 -0.028
C2 1.586 -1.438 0.780
O3 1.115 -2.303 1.727
C4 0.155 -1.750 2.523
C5 0.364 -0.306 2.444
C6 -0.856 0.567 2.758
F7 -0.512 1.984 2.641
F8 -1.122 0.351 4.112
C9 0.800 -0.236 0.920
O10 -0.468 -0.266 0.143
C11 -0.358 0.191 -1.211
C12 -1.606 0.496 -1.766
C13 -1.494 0.953 -3.018
C14 -0.300 1.073 -3.800
C15 0.804 0.765 -3.234
C16 0.803 0.370 -1.917
H17 0.392 -2.129 3.581
H18 -0.844 -2.123 2.309
H19 1.113 0.109 2.991
H20 -1.751 0.354 2.142
H21 1.482 0.726 0.642
H22 -2.413 0.409 -1.131
H23 -2.528 1.210 -3.552
H24 -0.400 1.452 -4.848
H25 1.682 0.894 -3.747
H26 1.780 0.076 -1.424

Relaxed positions:
O1 2.409 -1.754 -0.028
C2 1.572 -1.481 0.779
O3 1.154 -2.347 1.728
C4 0.175 -1.734 2.582
C5 0.374 -0.233 2.385
C6 -0.834 0.592 2.729
F7 -0.548 1.908 2.563
F8 -1.136 0.405 4.043
C9 0.793 -0.166 0.927
O10 -0.385 -0.218 0.142
C11 -0.316 0.217 -1.164
C12 -1.540 0.526 -1.749
C13 -1.578 0.969 -3.062
C14 -0.399 1.112 -3.790
C15 0.813 0.795 -3.195
C16 0.869 0.338 -1.879
H17 0.364 -2.066 3.597
H18 -0.817 -2.056 2.267
H19 1.203 0.113 3.006
H20 -1.715 0.356 2.140
H21 1.401 0.699 0.671
H22 -2.443 0.418 -1.165
H23 -2.529 1.210 -3.514
H24 -0.430 1.460 -4.812
H25 1.732 0.888 -3.756
H26 1.814 0.047 -1.447

Forces:
O1 -1.517 0.555 1.695
C2 1.392 -2.789 -1.420
O3 2.043 -1.542 -1.975
C4 -0.414 -1.534 4.356
C5 -2.693 2.116 -3.852
C6 0.679 1.255 0.761
F7 -0.701 -3.043 0.098
F8 -0.066 0.393 -1.472
C9 -0.912 5.013 -0.103
O10 2.379 0.419 -0.623
C11 -0.350 -0.417 1.742
C12 3.175 -0.302 0.411
C13 -3.868 1.319 -4.126
C14 -6.242 1.580 -2.575
C15 2.853 -0.621 2.152
C16 2.345 -1.606 2.610
H17 -0.517 0.504 -1.345
H18 -0.101 0.270 -0.454
H19 2.388 0.546 1.824
H20 0.525 0.445 0.566
H21 -1.927 -2.109 0.633
H22 -1.958 -0.063 0.591
H23 2.409 -0.381 1.028
H24 0.193 -0.474 1.165
H25 2.202 0.032 -0.928
H26 -1.314 0.437 -0.758

Work:
O1 0.031
C2 0.051
O3 0.073
C4 0.112
C5 0.177
C6 0.012
F7 0.124
F8 0.062
C9 0.178
O10 0.109
C11 0.028
C12 0.104
C13 0.264
C14 0.327
C15 0.045
C16 0.153
H17 0.012
H18 0.017
H19 0.122
H20 0.009
H21 0.116
H22 0.019
H23 0.018
H24 0.016
H25 0.059
H26 -0.020

Sum of the work: 2.220 eV. Energy above the relaxed shape: 2.238 eV